## Vibrations (calculated, isolated molecules, harmonic)

### C=C(C)C[C@@H](CO)[S@](C)=O, C7H14O2S

Harmonic vibrations (cm^-1): 61, 70, 96, 116, 163, 197, 211, 241, 249, 288, 330, 343, 384, 402, 467, 480, 566, 617, 650, 710, 725, 835, 908, 922, 947, 953, 987, 1009, 1026, 1065, 1070, 1089, 1092, 1115, 1194, 1225, 1275, 1312, 1327, 1341, 1361, 1393, 1419, 1452, 1458, 1470, 1478, 1484, 1496, 1502, 1515, 1704, 2998, 3018, 3030, 3056, 3057, 3069, 3080, 3092, 3132, 3140, 3160, 3168, 3230, 3680
Zero-point energy: 537 kJ/mol
Entropy at 298.15 K (vibrations below 60 cm^-1 counted as 60): 451.2 J/(mol K)
Rotational constants (GHz): 1.653, 0.790, 0.684

### C=C(C)C[C@@H](N)CO, C6H13NO

Harmonic vibrations (cm^-1): 48, 86, 120, 169, 202, 260, 269, 330, 396, 410, 452, 492, 546, 579, 720, 838, 846, 882, 916, 925, 989, 1002, 1045, 1062, 1094, 1105, 1150, 1163, 1214, 1286, 1308, 1339, 1355, 1375, 1414, 1428, 1452, 1454, 1480, 1494, 1502, 1516, 1655, 1705, 2968, 3010, 3029, 3051, 3069, 3089, 3109, 3129, 3141, 3230, 3492, 3587, 3756
Zero-point energy: 495 kJ/mol
Entropy at 298.15 K (vibrations below 60 cm^-1 counted as 60): 400.4 J/(mol K)
Rotational constants (GHz): 3.100, 1.153, 1.058

### C=C[C@@H](C)CO, C5H10O

Harmonic vibrations (cm^-1): 87, 150, 216, 239, 305, 312, 380, 450, 505, 699, 822, 922, 945, 950, 1004, 1027, 1085, 1106, 1163, 1185, 1249, 1314, 1319, 1346, 1377, 1411, 1433, 1466, 1504, 1508, 1518, 1689, 2990, 3034, 3048, 3094, 3108, 3123, 3127, 3144, 3236, 3803
Zero-point energy: 373 kJ/mol
Entropy at 298.15 K (vibrations below 60 cm^-1 counted as 60): 348.0 J/(mol K)
Rotational constants (GHz): 3.680, 3.361, 1.929

### C=C[C@@H](CO)CCF, C6H11FO

Harmonic vibrations (cm^-1): 78, 86, 87, 136, 159, 261, 308, 333, 352, 384, 464, 557, 710, 793, 848, 951, 967, 1020, 1021, 1028, 1076, 1101, 1107, 1132, 1179, 1230, 1257, 1276, 1314, 1324, 1350, 1364, 1380, 1430, 1437, 1467, 1501, 1519, 1528, 1688, 2995, 3034, 3041, 3057, 3085, 3100, 3117, 3126, 3145, 3238, 3804
Zero-point energy: 430 kJ/mol
Entropy at 298.15 K (vibrations below 60 cm^-1 counted as 60): 400.3 J/(mol K)
Rotational constants (GHz): 3.248, 1.032, 0.827

### C=C[C@@H](CO)CCOC, C7H14O2

Harmonic vibrations (cm^-1): 62, 70, 86, 142, 166, 202, 234, 239, 302, 321, 352, 390, 541, 585, 628, 700, 791, 877, 903, 933, 964, 990, 1029, 1036, 1073, 1094, 1145, 1163, 1176, 1192, 1210, 1250, 1261, 1284, 1304, 1321, 1354, 1388, 1408, 1423, 1439, 1466, 1481, 1484, 1500, 1509, 1513, 1529, 1691, 2978, 3002, 3010, 3020, 3025, 3049, 3060, 3092, 3093, 3138, 3144, 3155, 3231, 3767
Zero-point energy: 538 kJ/mol
Entropy at 298.15 K (vibrations below 60 cm^-1 counted as 60): 425.0 J/(mol K)
Rotational constants (GHz): 3.142, 0.883, 0.753

### C=C[C@@H](CO)COC(F)(F)F, C6H9F3O2

Harmonic vibrations (cm^-1): 21, 50, 77, 110, 124, 185, 239, 254, 257, 358, 405, 439, 442, 503, 565, 626, 642, 683, 731, 827, 895, 939, 948, 1004, 1024, 1032, 1044, 1096, 1133, 1173, 1192, 1224, 1271, 1273, 1314, 1332, 1338, 1357, 1390, 1427, 1457, 1466, 1518, 1527, 1689, 3022, 3044, 3069, 3127, 3130, 3146, 3155, 3241, 3808
Zero-point energy: 403 kJ/mol
Entropy at 298.15 K (vibrations below 60 cm^-1 counted as 60): 444.9 J/(mol K)
Rotational constants (GHz): 1.913, 0.586, 0.529